# Enthalpies of isomers, calculated (isolated molecules, 298.15 K)

## C6H10N2O3S (±0.01 eV)

isomer	relative enthalpy (eV)
CC(=O)N[C@@H]1NC(=O)[C@H]1[S@@](C)=O	0.162
CC(=O)N[C@@H]1NC(=O)[C@@H]1[S@](C)=O	0.000
CC(=O)N[C@@H]1NC(=O)[C@H]1[S@](C)=O	0.125
CC(=O)N[C@@H]1NC(=O)[C@@H]1[S@@](C)=O	0.033

## C9H9NO (±0.02 eV)

isomer	relative enthalpy (eV)
C=Cc1ccnc(C(C)=O)c1	0.000
O=Cc1cc(C2CC2)ccn1	0.574
C=Cc1cc(C(C)=O)ccn1	0.049
O=Cc1ccnc(C2CC2)c1	0.567

## C4H11NO3S (±0.018 eV)

isomer	relative enthalpy (eV)
COC[C@@](N)(O)[S@@](C)=O	0.297
COC[C@@H](N)S(C)(=O)=O	0.000

## C17H19N3O2S2 (±0.04 eV)

isomer	relative enthalpy (eV)
CCc1nc(S(=O)(=O)NCCCc2ccc3ccccc3c2)ns1	0.000
C=Cc1cccc(N(C)[C@@H]2c3scnc3[C@H](SC)C[C@H]2[N+](=O)[O-])c1	3.381